Effects of one substituent, computed (gas phase, 298.15 K, machine-learned potential, ±1.9 kJ/mol):

Bond dissociation enthalpy:

substituent	molecule	product	bond dissociation enthalpy (kJ/mol)
2-hydroxyethyl	C=CC(CO)CCCO	C=CC([CH]O)CCCO + [H]	391.2
methyl	C=CC(CC)CO	C=CC([CH]O)CC + [H]	396.8
allyl	C=CCCC(C=C)CO	C=CCCC([CH]O)C=C + [H]	396.9
H	C=CC(C)CO	C=CC(C)[CH]O + [H]	396.9
methylsulfonyl	C=CC(CO)CS(C)(=O)=O	C=CC([CH]O)CS(C)(=O)=O + [H]	398.9

Deprotonation enthalpy:

substituent	molecule	product	deprotonation enthalpy (kJ/mol)
nitro	NC(CC(=O)O)C[N+](=O)[O-]	NC([CH-][N+](=O)[O-])CC(=O)O	1425.3
formyl	NC(CC=O)CC(=O)O	NC([CH-]C=O)CC(=O)O	1445.3
carboxy	NC(CC(=O)O)CC(=O)O	NC([CH-]C(=O)O)CC(=O)O	1457.7
methoxycarbonyl	COC(=O)CC(N)CC(=O)O	COC(=O)[CH-]C(N)CC(=O)O	1480.9
cyano	N#CCC(N)CC(=O)O	N#C[CH-]C(N)CC(=O)O	1489.5